Isomers of C7H8N2O (computed, isolated molecules, 298.15 K, machine-learned potential, ±0.5 kcal/mol):

isomer: relative enthalpy (kcal/mol)
- C#Cn1cc(CCO)cn1: 57.7
- CCOC#Cc1cn[nH]c1: 57.0
- CC(=O)[C@H]1Cc2n[nH]cc21: 41.8
- c1ncc(OC2CC2)cn1: 26.8
- c1nncc2c1CCOC2: 22.2
- N#COCCc1ccc[nH]1: 17.4
- N#Cn1ccc(CCO)c1: 15.8
- C[C@H]1Cc2nnccc2O1: 15.6
- C=Cc1nccnc1CO: 10.2
- C=CCOc1ccncn1: 10.0
- C=C(CO)c1ncccn1: 6.0
- N#Cc1[nH]ccc1CCO: 0.0